Calculated reaction energies (isolated molecules, 298.15 K, from a machine-learned potential, ±0.03 eV):

reaction: type | reaction enthalpy (eV)
O=[N+]([O-])c1nc(O)cs1 + ClCl ⇌ O=[N+]([O-])c1nc(O)c(Cl)s1 + Cl: chlorination of the aromatic ring | -0.995
O=[N+]([O-])c1nc(O)cs1 + 3 [H][H] ⇌ Nc1nc(O)cs1 + 2 O: reduction of the nitro group with hydrogen | -5.160
O=[N+]([O-])c1nc(O)cs1 + O[N+](=O)[O-] ⇌ O=[N+]([O-])c1nc(O)c([N+](=O)[O-])s1 + O: nitration of the aromatic ring with nitric acid | -1.066
CC(=O)NCC=NCOC(C)=O + O ⇌ CC(=O)O + CC(=O)OCN=CCN: hydrolysis of the C(=O)-N bond | 0.302
CC(=O)NCC=NCOC(C)=O + ClCl ⇌ CC(=O)NC(Cl)C=NCOC(C)=O + Cl: chlorination of a saturated carbon | -1.280
CC(=O)NCC=NCOC(C)=O + C ⇌ CC + CC(=O)NCC=NCOC=O: exchange of groups with methane | 0.439
CC(=O)NCC=NCOC(C)=O + O ⇌ CC(=O)NCC=NCO + CC(=O)O: hydrolysis of the C(=O)-O bond | 0.117
CC(=O)NCC=NCOC(C)=O + ClCl ⇌ CC(=O)NCC=NC(Cl)OC(C)=O + Cl: chlorination of a saturated carbon | -1.244
CC(=O)NCC=NCOC(C)=O + [H][H] ⇌ CC(=O)NCCNCOC(C)=O: hydrogenation of the C=N bond | -0.992